Bonds broken and formed, computed (isolated molecules, 298.15 K, bond dissociation enthalpies in kcal/mol, machine-learned potential, ±0.5 kcal/mol)

O=CC=CC(O)CCO + O → O=CC=CC(O)O + CCO; broken C-C in O=CC=CC(O)CCO 61.5, O-H in O 118.6; formed C-O in O=CC=CC(O)O 70.8, C-H in CCO 101.9; ΔH 180.1 - 172.7 = 7.4 kcal/mol

O=CC=CC(O)CO + ClCl → O=CC=CC(O)C(O)Cl + Cl; broken C-H in O=CC=CC(O)CO 96.4, Cl-Cl in ClCl 57.8; formed C-Cl in O=CC=CC(O)C(O)Cl 85.0, H-Cl in Cl 103.0; ΔH 154.2 - 188.0 = -33.8 kcal/mol

O=CC=CC(O)OC(F)(F)F + C → CC(F)(F)F + O=CC=CC(O)O; broken C-O in O=CC=CC(O)OC(F)(F)F 102.8, C-H in C 104.7; formed C-C in CC(F)(F)F 102.9, O-H in O=CC=CC(O)O 107.1; ΔH 207.5 - 210.0 = -2.5 kcal/mol

O=CC=CC(O)c1ccc([N+](=O)[O-])cc1 + S → O=[N+]([O-])c1ccc(S)cc1 + O=CC=CCO; broken C-C in O=CC=CC(O)c1ccc([N+](=O)[O-])cc1 71.4, S-H in S 90.9; formed C-S in O=[N+]([O-])c1ccc(S)cc1 88.4, C-H in O=CC=CCO 67.7; ΔH 162.3 - 156.1 = 6.2 kcal/mol

C#CC(O)CC(=O)CBr + OO → O + C#CC(O)C(O)C(=O)CBr; broken H-C in C#CC(O)CC(=O)CBr 94.8, O-O in OO 50.1; formed H-O in O 118.6, C-O in C#CC(O)C(O)C(=O)CBr 91.0; ΔH 144.9 - 209.6 = -64.7 kcal/mol